**Bonds broken and formed, calculated (gas phase, 298.15 K, bond dissociation enthalpies in kcal/mol, from a machine-learned potential, ±0.5 kcal/mol)**

CC(=O)C1CCC(Br)CC1N + C -> CN + CC(=O)C1CCC(Br)CC1; broken N-C in CC(=O)C1CCC(Br)CC1N 88.0, C-H in C 104.7; formed N-C in CN 84.2, C-H in CC(=O)C1CCC(Br)CC1 99.5; ΔH 192.7 - 183.7 = 9.0 kcal/mol

O=CC1CCN([N+](=O)[O-])CC1 + O -> O=[N+]([O-])N1CCC(O)CC1 + C=O; broken C-C in O=CC1CCN([N+](=O)[O-])CC1 81.4, O-H in O 118.6; formed C-O in O=[N+]([O-])N1CCC(O)CC1 95.9, C-H in C=O 88.1; ΔH 200.0 - 184.0 = 16.0 kcal/mol

O=C(CF)C[N+](=O)[O-] + F -> FF + CC(=O)C[N+](=O)[O-]; broken F-C in O=C(CF)C[N+](=O)[O-] 102.5, F-H in F 136.3; formed F-F in FF 38.3, C-H in CC(=O)C[N+](=O)[O-] 96.2; ΔH 238.8 - 134.5 = 104.3 kcal/mol